**Computed proton affinities (isolated molecules, 298.15 K, from a machine-learned potential, ±2 kJ/mol)**

**Nc1cc(Cc2ccccc2)c(S)o1**

{"ion_formed": "[NH3+]c1cc(Cc2ccccc2)c(S)o1", "atom": "N", "proton_affinity_kj_per_mol": 853}
{"ion_formed": "Nc1cc(Cc2ccccc2)c([SH2+])o1", "atom": "S", "proton_affinity_kj_per_mol": 834}

**Nc1cc([N+](=O)[O-])c(N)o1**

{"ion_formed": "Nc1cc([N+](=O)[O-])c([NH3+])o1", "atom": "N", "proton_affinity_kj_per_mol": 827}
{"ion_formed": "Nc1oc([NH3+])cc1[N+](=O)[O-]", "atom": "N", "proton_affinity_kj_per_mol": 821}

**Nc1oc(CO)cc1O**

{"ion_formed": "[NH3+]c1oc(CO)cc1O", "atom": "N", "proton_affinity_kj_per_mol": 860}
{"ion_formed": "Nc1oc(CO)cc1[OH2+]", "atom": "O", "proton_affinity_kj_per_mol": 756}

**O=C(O)c1cc(O)oc1Cc1ccccc1**

{"ion_formed": "OC(=[OH+])c1cc(O)oc1Cc1ccccc1", "atom": "O", "proton_affinity_kj_per_mol": 872}
{"ion_formed": "O=C(O)c1cc([OH2+])oc1Cc1ccccc1", "atom": "O", "proton_affinity_kj_per_mol": 698}

**O=C(O)c1cc([N+](=O)[O-])oc1Cl**

{"ion_formed": "O=[N+]([O-])c1cc(C(O)=[OH+])c(Cl)o1", "atom": "O", "proton_affinity_kj_per_mol": 780}

**O=Cc1cc(Cc2ccccc2)c([N+](=O)[O-])o1**

{"ion_formed": "O=[N+]([O-])c1oc(C=[OH+])cc1Cc1ccccc1", "atom": "O", "proton_affinity_kj_per_mol": 814}